Calculated isomers (gas phase, 298.15 K)

C9H13N3O (±0.02 eV):

isomer	ΔH relative to the lowest isomer listed (eV)
COc1cc(N)c(C(C)C)n1C#N	1.349
O=C[C@H]1CCN[C@@H]1Cc1ncc[nH]1	0.233
CC(=O)Nc1cnccc1N(C)C	0.000

C8H14F2N2S (±0.01 eV):

isomer	ΔH relative to the lowest isomer listed (eV)
FC(F)N1CCC[C@H]2CNCS[C@H]21	0.105
FC(F)N1CCC[C@H]2CNCS[C@@H]21	0.000

C10H13F2NO2 (±0.011 eV):

isomer	ΔH relative to the lowest isomer listed (eV)
CO[C@H]1c2ocnc2C[C@@H](C)[C@@H]1C(F)F	0.031
CO[C@H]1c2ocnc2C[C@H](C)[C@H]1C(F)F	0.000
CO[C@H]1c2ocnc2C[C@@H](C)[C@H]1C(F)F	0.005
CO[C@H]1c2ocnc2C[C@H](C)[C@@H]1C(F)F	0.052

C8H13NO (±0.009 eV):

isomer	ΔH relative to the lowest isomer listed (eV)
CC#C/C=C(/O)CN(C)C	0.000
CC#C/C=C(\O)CN(C)C	0.035

C8H5N3S (±0.02 eV):

isomer	ΔH relative to the lowest isomer listed (eV)
N#Cc1cc(-c2cccs2)n[nH]1	1.088
N#Cc1cc(-c2cccs2)[nH]n1	1.092
N#Cc1nc2ccc(S)cc2[nH]1	0.267
N#Cc1ccc2nc(S)[nH]c2c1	0.000

C11H14Cl2O (±0.03 eV):

isomer	ΔH relative to the lowest isomer listed (eV)
COc1ccc(CC[C@H](Cl)CCl)cc1	0.177
OCCCC[C@H](Cl)c1ccc(Cl)cc1	0.000

C3H4ClN3O2 (±0.018 eV):

isomer	ΔH relative to the lowest isomer listed (eV)
ClCOCc1nnon1	1.308
[N-]=[N+]=NCC(=O)OCCl	0.000

C9H13F3 (±0.01 eV):

isomer	ΔH relative to the lowest isomer listed (eV)
FC(F)(F)[C@H]1CC[C@H](C2CC2)C1	0.000
FC(F)(F)[C@H]1CC[C@@H](C2CC2)C1	0.002